## Calculated bond strengths (isolated molecules, 298.15 K, ±1.9 kJ/mol)

### CC#CC(=O)C(=O)SC

bond	radicals formed	bond dissociation enthalpy (kJ/mol)
C-C	methyl radical, [CH3] + [C]#CC(=O)C(=O)SC	535
C-C	[C]#CC + CSC(=O)[C]=O	488
C-C	CC#C[C]=O + CS[C]=O	291
C-S	CC#CC(=O)[C]=O + C[S]	310
C-S	CC#CC(=O)C(=O)[S] + methyl radical, [CH3]	324
C-H	[CH2]C#CC(=O)C(=O)SC + hydrogen atom, [H]	377
C-H	[CH2]SC(=O)C(=O)C#CC + hydrogen atom, [H]	399

### ClCC=CBr

bond	radicals formed	bond dissociation enthalpy (kJ/mol)
C-Cl	chlorine atom, [Cl] + [CH2]C=CBr	282
C-C	[CH2]Cl + [CH]=CBr	409
C-Br	[CH]=CCCl + bromine atom, [Br]	336
C-H	Cl[CH]C=CBr + hydrogen atom, [H]	349
C-H	ClC[C]=CBr + hydrogen atom, [H]	455
C-H	ClCC=[C]Br + hydrogen atom, [H]	456

### NNC1CCNCC1

bond	radicals formed	bond dissociation enthalpy (kJ/mol)
N-N	amino radical, [NH2] + [NH]C1CCNCC1	272
C-N	[NH]N + [CH]1CCNCC1	284
N-H	[NH]NC1CCNCC1 + hydrogen atom, [H]	343
N-H	N[N]C1CCNCC1 + hydrogen atom, [H]	336
C-H	NN[C]1CCNCC1 + hydrogen atom, [H]	384
C-H	NNC1[CH]CNCC1 + hydrogen atom, [H]	421
C-H	NNC1C[CH]NCC1 + hydrogen atom, [H]	384
N-H	NNC1CC[N]CC1 + hydrogen atom, [H]	400

### CSCNCCN

bond	radicals formed	bond dissociation enthalpy (kJ/mol)
C-S	methyl radical, [CH3] + NCCNC[S]	307
C-S	C[S] + [CH2]NCCN	277
C-N	[CH2]SC + [NH]CCN	318
C-N	CSC[NH] + [CH2]CN	354
C-C	[CH2]NCSC + [CH2]N	320
C-N	[CH2]CNCSC + amino radical, [NH2]	361
C-H	[CH2]SCNCCN + hydrogen atom, [H]	394
C-H	CS[CH]NCCN + hydrogen atom, [H]	373
N-H	CSC[N]CCN + hydrogen atom, [H]	397
C-H	CSCN[CH]CN + hydrogen atom, [H]	382
C-H	CSCNC[CH]N + hydrogen atom, [H]	391
N-H	CSCNCC[NH] + hydrogen atom, [H]	420